## Conformers (calculated, isolated molecules, atoms numbered as in the SMILES, hydrogens last, from a machine-learned potential, ±0.004 eV)

### C=C(C)/C=C(/C(C)=O)C1CC1

{"conformer": "1", "shape": "C1-C2-C4-C5 -47°; C4-C5-C6-C7 11°; C4-C5-C9-C10 -153°", "relative_energy_ev": 0.000}
{"conformer": "2", "shape": "C1-C2-C4-C5 39°; C4-C5-C6-C7 -8°; C4-C5-C9-C10 116°", "relative_energy_ev": 0.022}
{"conformer": "3", "shape": "C1-C2-C4-C5 -170°; C4-C5-C6-C7 153°; C4-C5-C9-C10 58°", "relative_energy_ev": 0.042}

### C=C(C)/C=C(/CC#N)C1CC1

{"conformer": "1", "shape": "C1-C2-C4-C5 43°; C4-C5-C6-C7 -105°; C4-C5-C9-C10 -122°", "relative_energy_ev": 0.000}
{"conformer": "2", "shape": "C1-C2-C4-C5 -46°; C4-C5-C6-C7 -1°; C4-C5-C9-C10 -44°", "relative_energy_ev": 0.007}
{"conformer": "3", "shape": "C1-C2-C4-C5 -43°; C4-C5-C6-C7 -121°; C4-C5-C9-C10 -115°", "relative_energy_ev": 0.019}
{"conformer": "4", "shape": "C1-C2-C4-C5 179°; C4-C5-C6-C7 -112°; C4-C5-C9-C10 180°", "relative_energy_ev": 0.033}

### C=C(C)/C=C(/CC(=O)O)C1CC1

{"conformer": "1", "shape": "C1-C2-C4-C5 -42°; C4-C5-C6-C7 -114°; C5-C6-C7-O8 5°; C6-C7-O9-H21 -179°; C4-C5-C10-C11 -117°", "relative_energy_ev": 0.000}
{"conformer": "2", "shape": "C1-C2-C4-C5 165°; C4-C5-C6-C7 -116°; C5-C6-C7-O8 7°; C6-C7-O9-H21 -179°; C4-C5-C10-C11 -127°", "relative_energy_ev": 0.023}
{"conformer": "3", "shape": "C1-C2-C4-C5 167°; C4-C5-C6-C7 -106°; C5-C6-C7-O8 -80°; C6-C7-O9-H21 -177°; C4-C5-C10-C11 -54°", "relative_energy_ev": 0.066}

### C=C(C)/C=C(\CC(=O)O)C1CC1

{"conformer": "1", "shape": "C1-C2-C4-C5 50°; C4-C5-C6-C7 -106°; C5-C6-C7-O8 8°; C6-C7-O9-H21 -179°; C4-C5-C10-C11 -101°", "relative_energy_ev": 0.000}
{"conformer": "2", "shape": "C1-C2-C4-C5 -56°; C4-C5-C6-C7 -118°; C5-C6-C7-O8 15°; C6-C7-O9-H21 -178°; C4-C5-C10-C11 -99°", "relative_energy_ev": 0.029}
{"conformer": "3", "shape": "C1-C2-C4-C5 -51°; C4-C5-C6-C7 -129°; C5-C6-C7-O8 -120°; C6-C7-O9-H21 180°; C4-C5-C10-C11 -27°", "relative_energy_ev": 0.051}
{"conformer": "4", "shape": "C1-C2-C4-C5 178°; C4-C5-C6-C7 102°; C5-C6-C7-O8 -1°; C6-C7-O9-H21 -180°; C4-C5-C10-C11 31°", "relative_energy_ev": 0.053}
{"conformer": "5", "shape": "C1-C2-C4-C5 -67°; C4-C5-C6-C7 -90°; C5-C6-C7-O8 31°; C6-C7-O9-H21 -176°; C4-C5-C10-C11 -137°", "relative_energy_ev": 0.055}

### C=C(C)/C=C(/COC)C1CC1

{"conformer": "1", "shape": "C1-C2-C4-C5 179°; C4-C5-C6-O7 116°; C5-C6-O7-C8 -71°; C4-C5-C9-C10 -109°", "relative_energy_ev": 0.000}
{"conformer": "2", "shape": "C1-C2-C4-C5 179°; C4-C5-C6-O7 -115°; C5-C6-O7-C8 -175°; C4-C5-C9-C10 111°", "relative_energy_ev": 0.021}
{"conformer": "3", "shape": "C1-C2-C4-C5 -43°; C4-C5-C6-O7 -121°; C5-C6-O7-C8 68°; C4-C5-C9-C10 -115°", "relative_energy_ev": 0.041}
{"conformer": "4", "shape": "C1-C2-C4-C5 43°; C4-C5-C6-O7 4°; C5-C6-O7-C8 -179°; C4-C5-C9-C10 46°", "relative_energy_ev": 0.050}
{"conformer": "5", "shape": "C1-C2-C4-C5 -44°; C4-C5-C6-O7 -121°; C5-C6-O7-C8 -176°; C4-C5-C9-C10 -115°", "relative_energy_ev": 0.058}

### C=C(C)/C=C(\F)C1CC1

{"conformer": "1", "shape": "C1-C2-C4-C5 -179°; C4-C5-C7-C8 95°", "relative_energy_ev": 0.000}
{"conformer": "2", "shape": "C1-C2-C4-C5 180°; C4-C5-C7-C8 35°", "relative_energy_ev": 0.062}
{"conformer": "3", "shape": "C1-C2-C4-C5 -3°; C4-C5-C7-C8 25°", "relative_energy_ev": 0.073}